**Reaction enthalpies from bond strengths, calculated (isolated molecules, 298.15 K, bond dissociation enthalpies in kcal/mol, ±0.5 kcal/mol)**

COC(O)CSC + S → CS + COC(O)CS: ΔH 2.7 kcal/mol
  broken: C-S in COC(O)CSC 74.2, S-H in S 90.9
  formed: C-S in CS 74.4, S-H in COC(O)CS 88.0

COCC(O)OC + [H][H] → COCCOC + O: ΔH -9.7 kcal/mol
  broken: C-O in COCC(O)OC 99.7, H-H in [H][H] 104.1
  formed: C-H in COCCOC 94.9, O-H in O 118.6

COCCC(O)OC + OO → COCC(O)C(O)OC + O: ΔH -64.9 kcal/mol
  broken: C-H in COCCC(O)OC 102.5, O-O in OO 50.1
  formed: C-O in COCC(O)C(O)OC 98.9, H-O in O 118.6

C#CCC(O)C(C)=O + OO → O + C#CCC(O)C(=O)CO: ΔH -60.7 kcal/mol
  broken: H-C in C#CCC(O)C(C)=O 96.1, O-O in OO 50.1
  formed: H-O in O 118.6, C-O in C#CCC(O)C(=O)CO 88.3